# Bond lengths and angles, calculated (gas phase, atoms numbered as in the SMILES, hydrogens last)

## O=C(Cc1cccs1)O/N=C\c1cccs1

bond,length (Å)
O1=C2,1.191
C2-C3,1.513
C3-C4,1.500
C4:C5,1.367
C5:C6,1.421
C6:C7,1.365
C7:S8,1.711
C2-O9,1.371
O9-N10,1.413
N10=C11,1.282
C11-C12,1.447
C12:C13,1.379
C13:C14,1.412
C14:C15,1.369
C15:S16,1.705
S8:C4,1.719
S16:C12,1.723
C3-H17,1.089
C3-H18,1.087
C5-H19,1.080
C6-H20,1.079
C7-H21,1.077
C11-H22,1.084
C13-H23,1.080
C14-H24,1.078
C15-H25,1.077

angle,value (degrees)
O1-C2-C3,126.2
O1-C2-O9,125.4
C3-C2-O9,108.5
C2-C3-C4,110.9
C3-C4-C5,127.2
C3-C4-S8,121.8
C5-C4-S8,111.0
C4-C5-C6,112.9
C5-C6-C7,112.3
C6-C7-S8,111.6
C7-S8-C4,92.2
C2-O9-N10,112.9
O9-N10-C11,109.3
N10-C11-C12,131.5

## O=C(Cc1ccncc1)O/N=C/[N+](=O)[O-]

bond,length (Å)
O1=C2,1.190
C2-C3,1.507
C3-C4,1.512
C4:C5,1.390
C5:C6,1.391
C6:N7,1.335
N7:C8,1.335
C8:C9,1.389
C2-O10,1.396
O10-N11,1.381
N11=C12,1.264
C12-N13,1.463
N13=O14,1.216
N13-O15,1.224
C9:C4,1.392
C3-H16,1.087
C3-H17,1.086
C5-H18,1.081
C6-H19,1.082
C8-H20,1.082
C9-H21,1.082
C12-H22,1.080

angle,value (degrees)
O1-C2-C3,126.2
O1-C2-O10,116.0
C3-C2-O10,117.8
C2-C3-C4,110.5
C3-C4-C5,121.8
C3-C4-C9,120.3
C5-C4-C9,117.9
C4-C5-C6,118.7
C5-C6-N7,123.9
C6-N7-C8,116.8
N7-C8-C9,123.8
C8-C9-C4,118.9
C2-O10-N11,113.0
O10-N11-C12,110.1

## O=C(Cc1ccncc1)O/N=C\[N+](=O)[O-]

bond,length (Å)
O1=C2,1.187
C2-C3,1.507
C3-C4,1.510
C4:C5,1.391
C5:C6,1.389
C6:N7,1.336
N7:C8,1.334
C8:C9,1.390
C2-O10,1.388
O10-N11,1.392
N11=C12,1.265
C12-N13,1.472
N13=O14,1.217
N13-O15,1.219
C9:C4,1.390
C3-H16,1.086
C3-H17,1.089
C5-H18,1.081
C6-H19,1.082
C8-H20,1.082
C9-H21,1.081
C12-H22,1.077

angle,value (degrees)
O1-C2-C3,127.8
O1-C2-O10,124.5
C3-C2-O10,107.7
C2-C3-C4,110.0
C3-C4-C5,121.5
C3-C4-C9,120.7
C5-C4-C9,117.8
C4-C5-C6,118.8
C5-C6-N7,123.9
C6-N7-C8,116.7
N7-C8-C9,123.8
C8-C9-C4,119.0
C2-O10-N11,112.5
O10-N11-C12,110.4

## O=C(Cc1ccncc1)O/N=C/[SiH3]

bond,length (Å)
O1=C2,1.196
C2-C3,1.510
C3-C4,1.510
C4:C5,1.392
C5:C6,1.389
C6:N7,1.336
N7:C8,1.335
C8:C9,1.390
C2-O10,1.371
O10-N11,1.418
N11=C12,1.277
C12-Si13,1.873
C9:C4,1.390
C3-H14,1.088
C3-H15,1.086
C5-H16,1.082
C6-H17,1.082
C8-H18,1.083
C9-H19,1.081
C12-H20,1.090
Si13-H21,1.470
Si13-H22,1.473
Si13-H23,1.473

angle,value (degrees)
O1-C2-C3,124.5
O1-C2-O10,117.3
C3-C2-O10,118.2
C2-C3-C4,110.9
C3-C4-C5,120.7
C3-C4-C9,121.7
C5-C4-C9,117.6
C4-C5-C6,119.0
C5-C6-N7,123.9
C6-N7-C8,116.6
N7-C8-C9,123.9
C8-C9-C4,119.1
C2-O10-N11,113.8
O10-N11-C12,109.9

## O=C(O)/C=N\OC(=O)CC(F)F

bond,length (Å)
O1=C2,1.198
C2-O3,1.348
C2-C4,1.496
C4=N5,1.276
N5-O6,1.392
O6-C7,1.375
C7=O8,1.190
C7-C9,1.505
C9-C10,1.506
C10-F11,1.358
C10-F12,1.357
O3-H13,0.966
C4-H14,1.081
C9-H15,1.088
C9-H16,1.090
C10-H17,1.087

angle,value (degrees)
O1-C2-O3,123.8
O1-C2-C4,127.7
O3-C2-C4,108.4
C2-C4-N5,128.8
C4-N5-O6,112.1
N5-O6-C7,111.9
O6-C7-O8,125.5
O6-C7-C9,108.2
O8-C7-C9,126.3
C7-C9-C10,110.8
C9-C10-F11,109.1
C9-C10-F12,109.6
F11-C10-F12,107.2

## O=C(O)/C=N/OC(=O)CCCO

bond,length (Å)
O1=C2,1.201
C2-O3,1.330
C2-C4,1.495
C4=N5,1.271
N5-O6,1.390
O6-C7,1.391
C7=O8,1.192
C7-C9,1.502
C9-C10,1.535
C10-C11,1.512
C11-O12,1.429
O3-H13,0.975
C4-H14,1.083
C9-H15,1.087
C9-H16,1.087
C10-H17,1.089
C10-H18,1.090
C11-H19,1.091
C11-H20,1.093
O12-H21,0.959

angle,value (degrees)
O1-C2-O3,122.7
O1-C2-C4,120.4
O3-C2-C4,116.8
C2-C4-N5,116.8
C4-N5-O6,112.1
N5-O6-C7,112.8
O6-C7-O8,116.4
O6-C7-C9,117.3
O8-C7-C9,126.3
C7-C9-C10,112.1
C9-C10-C11,111.6
C10-C11-O12,107.7